# Calculated enthalpies of isomers (isolated molecules, 298.15 K)

## C5H7ClO (±0.007 eV)

{"isomer": "ClC/C=C/[C@@H]1CO1", "delta_h_relative_to_the_lowest_isomer_listed_ev": 0.000}
{"isomer": "ClC/C=C\\[C@@H]1CO1", "delta_h_relative_to_the_lowest_isomer_listed_ev": 0.084}

## C9H9NO4S (±0.03 eV)

{"isomer": "C[S@@](=O)[C@H]1C(=O)NC(=O)[C@@H]1c1ccco1", "delta_h_relative_to_the_lowest_isomer_listed_ev": 0.000}
{"isomer": "O=CCNS(=O)(=O)c1cccc(C=O)c1", "delta_h_relative_to_the_lowest_isomer_listed_ev": 0.420}
{"isomer": "CC(=O)O/C=N\\OC(=O)Cc1cccs1", "delta_h_relative_to_the_lowest_isomer_listed_ev": 1.008}
{"isomer": "O=C(Cc1ccc([N+](=O)[O-])cc1)SCO", "delta_h_relative_to_the_lowest_isomer_listed_ev": 2.122}